**Isomers, computed (isolated molecules, 298.15 K)**

C13H19F3O3 (±1.2 kJ/mol):

isomer: relative enthalpy (kJ/mol)
C[C@H]1CC[C@]2(COC=O)CCC[C@@H]2[C@@H]1OC(F)(F)F: 0
C[C@H]1CC[C@@]2(COC=O)CCC[C@H]2[C@H]1OC(F)(F)F: 8
C[C@H]1CC[C@]2(COC=O)CCC[C@H]2[C@H]1OC(F)(F)F: 14
C[C@H]1CC[C@]2(COC=O)CCC[C@@H]2[C@H]1OC(F)(F)F: 2

C10H16O (±0.9 kJ/mol):

C=CC[C@H](O)/C=C/C1CCC1: 0
C=CC[C@H](O)/C=C\C1CCC1: 5

C6H13NOS (±1.7 kJ/mol):

CN[C@H]1CSCC[C@@H]1O: 29
CCO[C@H]1C[C@@H](NC)S1: 113
CN(C)[C@H]1CCOCS1: 107
CN[C@H]1CC[C@H](S)CO1: 45
CN1CC[C@H](S)[C@]1(C)O: 23
CN[C@H]1CCS[C@H]1OC: 80
ON[C@H]1CCCCSC1: 165
N[C@H]1CSC[C@@H]1CCO: 19
C[C@H]1CC[C@H](N)[C@@H](S)O1: 20
CSCN[C@H]1CCCO1: 70
C[C@@H]1[C@@H](CN)SC[C@H]1O: 0
CO[C@H]1[C@H](N)CC[C@H]1S: 66

C13H20N2O3S (±1.2 kJ/mol):

CO[C@]12CCCC[C@H](Oc3ncsn3)[C@H]1CCCO2: 0
CO[C@]12CCCC[C@@H](Oc3ncsn3)[C@@H]1CCCO2: 0
CO[C@]12CCCC[C@H](Oc3ncsn3)[C@@H]1CCCO2: 7
CO[C@]12CCCC[C@@H](Oc3ncsn3)[C@H]1CCCO2: 12

C4H9NO2S (±1.5 kJ/mol):

C/N=C(\C)S(C)(=O)=O: 144
CSC[C@H](C)[N+](=O)[O-]: 300
NCSCCC(=O)O: 9
C/C(N)=C/S(C)(=O)=O: 90
NCC(=S)OCCO: 129
COC(=O)[C@H](N)SC: 52
CC(=O)N[C@H](O)CS: 0
NCCSCC(=O)O: 24
CSCOCC(N)=O: 55
C/C(C[S@](C)=O)=N/O: 259
C[S@](=O)[N@@]1C[C@@H]1CO: 234
COC(=O)CSCN: 56

C13H13FN2OS (±3 kJ/mol):

O=C(C[C@H]1CCc2scnc2[C@H]1F)n1cccc1: 0
CC(=O)c1cc(F)cc(CN[C@H]2C[C@@H]2C#N)c1S: 146

C6H12O5S (±2 kJ/mol):

COC(=O)C[C@H](O)[C@@H](O)[S@@](C)=O: 50
COC(=O)[C@H](O)[C@@H](O)C[S@](C)=O: 60
CO[C@](O)(C[C@H]1CO1)S(C)(=O)=O: 184
CO[C@H](O)CC(=O)CS(C)(=O)=O: 66
C[S@](=O)C[C@H](O)[C@H](O)CC(=O)O: 0

C11H10N2O (±1 kJ/mol):

N#CC[C@H]1NC(=O)[C@H]1c1ccccc1: 0
N#CC[C@H]1NC(=O)[C@@H]1c1ccccc1: 3